Reaction enthalpies from bond strengths (computed, gas phase, 298.15 K, bond dissociation enthalpies in kJ/mol, ±2 kJ/mol)

CC1=NCCO1 + chloromethane (CCl) → methane (C) + ClCC1=NCCO1: ΔH 1.3 kJ/mol
  broken: H-C in CC1=NCCO1 396.6, C-Cl in chloromethane (CCl) 349.7
  formed: H-C in methane (C) 438.0, C-Cl in ClCC1=NCCO1 307.0

CCC1=NCCO1 + chloromethane (CCl) → ethane (CC) + ClCC1=NCCO1: ΔH 9.8 kJ/mol
  broken: C-C in CCC1=NCCO1 343.6, C-Cl in chloromethane (CCl) 349.7
  formed: C-C in ethane (CC) 376.5, C-Cl in ClCC1=NCCO1 307.0

CN(C)C1=NCCO1 + chlorine (ClCl) → hydrogen chloride (Cl) + CN(C)C1=NC(Cl)CO1: ΔH -140.3 kJ/mol
  broken: H-C in CN(C)C1=NCCO1 369.1, Cl-Cl in chlorine (ClCl) 242.0
  formed: H-Cl in hydrogen chloride (Cl) 431.1, C-Cl in CN(C)C1=NC(Cl)CO1 320.3